# Calculated electron affinities of radicals (isolated molecules, 298.15 K, ±0.5 kcal/mol)

{"radical": "[O]Nc1ccnnc1", "anion": "[O-]Nc1ccnnc1", "electron_affinity_kcal_per_mol": 43.6}
{"radical": "O[N]c1ccnnc1", "anion": "O[N-]c1ccnnc1", "electron_affinity_kcal_per_mol": 51.8}
{"radical": "C[SiH2]C[S]", "anion": "C[SiH2]C[S-]", "electron_affinity_kcal_per_mol": 49.1}
{"radical": "N[C](C(=O)O)C(F)(F)F", "anion": "N[C-](C(=O)O)C(F)(F)F", "electron_affinity_kcal_per_mol": 44.9}
{"radical": "NC(C([O])=O)C(F)(F)F", "anion": "NC(C(=O)[O-])C(F)(F)F", "electron_affinity_kcal_per_mol": 94.1}
{"radical": "O=C[CH]NC(=O)NCS", "anion": "O=C[CH-]NC(=O)NCS", "electron_affinity_kcal_per_mol": 50.7}
{"radical": "O=CC[N]C(=O)NCS", "anion": "O=CC[N-]C(=O)NCS", "electron_affinity_kcal_per_mol": 73.2}
{"radical": "O=CCNC(=O)[N]CS", "anion": "O=CCNC(=O)[N-]CS", "electron_affinity_kcal_per_mol": 67.0}
{"radical": "O=CCNC(=O)NC[S]", "anion": "O=CCNC(=O)NC[S-]", "electron_affinity_kcal_per_mol": 61.1}
{"radical": "C=Cc1ccc([NH])cc1", "anion": "C=Cc1ccc([NH-])cc1", "electron_affinity_kcal_per_mol": 42.3}
{"radical": "[CH2]S(=O)(=O)CC=C=O", "anion": "[CH2-]S(=O)(=O)CC=C=O", "electron_affinity_kcal_per_mol": 56.7}
{"radical": "CS(=O)(=O)[CH]C=C=O", "anion": "CS(=O)(=O)[CH-]C=C=O", "electron_affinity_kcal_per_mol": 41.8}